**Conformers (computed, isolated molecules, atoms numbered as in the SMILES, hydrogens last, ±0.4 kJ/mol)**

CC(C)(C)COc1cccc(N)c1:

| conformer | shape | energy above the lowest (kJ/mol) |
| --- | --- | --- |
| 1 | C1-C2-C5-O6 -61°; C2-C5-O6-C7 -179°; C5-O6-C7-C8 -1°; C10-C11-N12-H28 -28° | 0.0 |
| 2 | C1-C2-C5-O6 -60°; C2-C5-O6-C7 179°; C5-O6-C7-C8 -179°; C10-C11-N12-H28 -25° | 0.9 |

CC(C)(C)COc1cccc(O)c1:

| conformer | shape | energy above the lowest (kJ/mol) |
| --- | --- | --- |
| 1 | C1-C2-C5-O6 180°; C2-C5-O6-C7 180°; C5-O6-C7-C8 180°; C10-C11-O12-H28 0° | 0.0 |
| 2 | C1-C2-C5-O6 180°; C2-C5-O6-C7 180°; C5-O6-C7-C8 0°; C10-C11-O12-H28 -180° | 0.6 |
| 3 | C1-C2-C5-O6 -180°; C2-C5-O6-C7 -179°; C5-O6-C7-C8 -1°; C10-C11-O12-H28 0° | 1.0 |
| 4 | C1-C2-C5-O6 -180°; C2-C5-O6-C7 -180°; C5-O6-C7-C8 180°; C10-C11-O12-H28 180° | 2.4 |

CC(C)(C)c1cccc(OCC(N)=O)c1:

| conformer | shape | energy above the lowest (kJ/mol) |
| --- | --- | --- |
| 1 | C1-C2-C5-C6 120°; C8-C9-O10-C11 175°; C9-O10-C11-C12 76°; O10-C11-C12-N13 24°; C11-C12-N13-H30 -10° | 0.0 |
| 2 | C1-C2-C5-C6 -180°; C8-C9-O10-C11 -7°; C9-O10-C11-C12 78°; O10-C11-C12-N13 21°; C11-C12-N13-H30 -176° | 1.6 |
| 3 | C1-C2-C5-C6 121°; C8-C9-O10-C11 -6°; C9-O10-C11-C12 77°; O10-C11-C12-N13 23°; C11-C12-N13-H30 -177° | 2.2 |
| 4 | C1-C2-C5-C6 -1°; C8-C9-O10-C11 -2°; C9-O10-C11-C12 -180°; O10-C11-C12-N13 0°; C11-C12-N13-H30 -1° | 2.5 |
| 5 | C1-C2-C5-C6 -179°; C8-C9-O10-C11 -178°; C9-O10-C11-C12 -180°; O10-C11-C12-N13 1°; C11-C12-N13-H30 180° | 2.6 |